Calculated reaction thermochemistry (gas phase, 298.15 K, machine-learned potential, ±3 kJ/mol):

reaction	type	ΔH (kJ/mol)	Gibbs energy of reaction (kJ/mol)	log10 K
C=Cc1ccc(S(C)(=O)=O)cc1C(N)=O + ClCl (chlorine) → C=Cc1ccc(S(=O)(=O)CCl)cc1C(N)=O + Cl (hydrogen chloride)	chlorination of a saturated carbon	-96.8	-93.1	16.3
C=Cc1ccc(S)c(C=C)c1 + ClCl (chlorine) → C=Cc1ccc(S)c(C=C)c1Cl + Cl (hydrogen chloride)	chlorination of the aromatic ring	-110.6	-106.9	18.7
C=Cc1ccc(S)c(Cc2ccccc2)c1 + Br (hydrogen bromide) → CC(Br)c1ccc(S)c(Cc2ccccc2)c1	addition of hydrogen bromide to the C=C bond	-68.4	-21.4	3.8
CC(=O)Nc1cc(C2CC2)ccc1N + [H][H] (hydrogen) → CCCc1ccc(N)c(NC(C)=O)c1	opening of the three-membered ring with hydrogen	-145.7	-115.6	20.3
CC(=O)Nc1cc(CN)ccc1C=O + C (methane) → CC(=O)Nc1cc(C)ccc1C=O + CN (methylamine)	exchange of groups with methane	16.7	6.4	-1.1
CC(=O)Nc1cc(CO)ccc1C(N)=O + C (methane) → CC(=O)Nc1cc(C)ccc1C(N)=O + CO (methanol)	exchange of groups with methane	19.0	8.4	-1.5
CC(=O)Nc1cc(F)ccc1C(N)=O + O[N+](=O)[O-] (nitric acid) → CC(=O)Nc1cc(F)cc([N+](=O)[O-])c1C(N)=O + O (water)	nitration of the aromatic ring with nitric acid	-92.5	-86.6	15.2
CC(=O)Nc1ccc(Br)c(CN)c1 + ClCl (chlorine) → CC(=O)Nc1ccc(Br)c(C(N)Cl)c1 + Cl (hydrogen chloride)	chlorination of a saturated carbon	-135.0	-131.7	23.1
CC(=O)Nc1ccc(Br)cc1OC(C)=O + O[N+](=O)[O-] (nitric acid) → CC(=O)Nc1cc([N+](=O)[O-])c(Br)cc1OC(C)=O + O (water)	nitration of the aromatic ring with nitric acid	-95.2	-88.8	15.6
CC(=O)Nc1ccc(C(C)=O)c(C(C)=O)c1 + C#N (hydrogen cyanide) → CC(=O)Nc1ccc(C(C)=O)c(C(C)(O)C#N)c1	addition of hydrogen cyanide to the carbonyl group	-45.5	7.0	-1.2
CC(=O)Nc1ccc(C)cc1Cl + ClCl (chlorine) → CC(=O)Nc1cc(Cl)c(C)cc1Cl + Cl (hydrogen chloride)	chlorination of the aromatic ring	-123.8	-119.0	20.9
CC(=O)Nc1ccc(C2CC2)c(F)c1 + C (methane) → CC (ethane) + O=CNc1ccc(C2CC2)c(F)c1	exchange of groups with methane	37.1	36.4	-6.4